## Calculated isomers (isolated molecules, 298.15 K)

### C7H11NOS (±0.8 kJ/mol)

isomer	enthalpy above the lowest of these (kJ/mol)
C[S@@](=O)/C=C/C=C\C=C/N	8
C[S@@](=O)/C=C/C=C\C=C\N	4
C[S@@](=O)/C=C/C=C/C=C\N	2
C[S@@](=O)/C=C/C=C/C=C/N	0

### C13H12N2O2 (±1.1 kJ/mol)

isomer	enthalpy above the lowest of these (kJ/mol)
N#CC/C(=C/c1ccc([N+](=O)[O-])cc1)C1CC1	0
N#CC/C(=C\c1ccc([N+](=O)[O-])cc1)C1CC1	0

### C7H12OS (±0.8 kJ/mol)

isomer	enthalpy above the lowest of these (kJ/mol)
CO/C=C(\SC)C1CC1	1
CO/C=C(/SC)C1CC1	0

### C7H12N2O (±0.8 kJ/mol)

isomer	enthalpy above the lowest of these (kJ/mol)
CC#CC/C(=N/CN)OC	17
CC#CC/C(=N\CN)OC	0

### C15H26N2O2S2 (±1.3 kJ/mol)

isomer	enthalpy above the lowest of these (kJ/mol)
CC[C@@H]1C[C@H]2[C@@]3(CO/C=N/O)CCC[C@H](N)[C@@H]3S[C@]12SC	137
CC[C@@H]1C[C@@H]2[C@@]3(CO/C=N/O)CCC[C@H](N)[C@@H]3S[C@]12SC	16
CC[C@@H]1C[C@@H]2[C@]3(CO/C=N/O)CCC[C@@H](N)[C@@H]3S[C@]12SC	3
CC[C@@H]1C[C@@H]2[C@]3(CO/C=N\O)CCC[C@H](N)[C@H]3S[C@]12SC	0

### C7H9N3O2 (±2 kJ/mol)

isomer	enthalpy above the lowest of these (kJ/mol)
O=C(Oc1nc[nH]n1)C1CCC1	139
CC(=O)OCCc1cnncn1	132
CC(=O)Oc1ccc(CN)nn1	128
COC(=O)c1cccnc1NN	90
N#CC[C@@](N)(C#N)CCC(=O)O	33
C[C@@H](N)c1ccnc(C(=O)O)n1	0